Reaction enthalpies from bond strengths, calculated (isolated molecules, 298.15 K, bond dissociation enthalpies in kJ/mol, ±2 kJ/mol)

C=CC(CC(=O)O)OCC=CBr + methane, C → C=CC(C)OCC=CBr + acetic acid, CC(=O)O: ΔH 11.6 kJ/mol
  broken: C-C in C=CC(CC(=O)O)OCC=CBr 293.7, C-H in methane, C 438.0
  formed: C-C in C=CC(C)OCC=CBr 307.5, C-H in acetic acid, CC(=O)O 412.6